Proton affinities of O=CC1CCC(C(F)(F)F)CC1 (calculated, isolated molecules, 298.15 K, machine-learned potential, ±2 kJ/mol)

| ion formed | atom | proton affinity (kJ/mol) |
| --- | --- | --- |
| [OH+]=CC1CCC(C(F)(F)F)CC1 | O | 781 |